Geometry (calculated, isolated molecules, Å, at the energy minimum)

26
C10H12N2OS
H 2.5497 -1.8207 -1.9161
H -1.6383 3.6871 0.8156
H -3.2523 3.1368 -1.0133
H -2.1235 1.9145 -1.6266
H 3.9405 -3.3275 -0.4936
C 1.5483 -0.8380 -0.3333
C 3.0099 -2.9002 -0.1251
C -1.4209 2.7838 0.2532
H -1.1801 -1.3797 1.3535
H 1.1959 -3.4660 -0.0113
C -0.4360 -0.8181 0.8010
C -3.0063 1.3093 0.2991
C -2.5398 2.3669 -0.7287
H -3.2393 0.3177 -0.0829
C -0.5706 0.5350 0.5871
H 3.5970 -0.9396 -0.8187
S 0.2743 2.8586 -0.3789
N 0.6155 -1.5144 0.3402
H 3.1352 -2.6971 0.9438
O 2.0081 -3.8735 -0.3362
C 0.4671 1.1335 -0.1414
H -1.6970 1.5294 2.1256
H -3.8334 1.6636 0.9103
N 1.5196 0.4785 -0.6011
C -1.6541 1.4601 1.0391
C 2.7306 -1.5999 -0.8613
SMILES: OCCc1ncc2c(n1)S[C@H]1CC[C@@H]21